Conformers of CC(=O)Nc1ccccc1NC(C)=O (calculated, isolated molecules, atoms numbered as in the SMILES, hydrogens last, ±0.4 kJ/mol)

| conformer | shape | ΔE (kJ/mol) |
| --- | --- | --- |
| 1 | C1-C2-N4-C5 175°; C2-N4-C5-C6 -32°; C9-C10-N11-C12 -131°; C10-N11-C12-C13 173°; hydrogen bond N4-H···O14 1.84 Å | 0.0 |
| 2 | C1-C2-N4-C5 -14°; C2-N4-C5-C6 -87°; C9-C10-N11-C12 3°; C10-N11-C12-C13 -176° | 9.9 |
| 3 | C1-C2-N4-C5 -3°; C2-N4-C5-C6 -53°; C9-C10-N11-C12 -127°; C10-N11-C12-C13 175°; hydrogen bond N4-H···O14 1.96 Å | 13.0 |
| 4 | C1-C2-N4-C5 178°; C2-N4-C5-C6 -32°; C9-C10-N11-C12 -32°; C10-N11-C12-C13 178° | 17.5 |